# Deprotonation enthalpies of O=C(CCCO)OO, calculated (gas phase, 298.15 K, machine-learned potential, ±0.5 kcal/mol)

ion formed: atom, deprotonation enthalpy (kcal/mol)
- O=C([CH-]CCO)OO: C, 350.3
- O=C(CCCO)O[O-]: O, 352.3